Electron affinities of radicals (calculated, isolated molecules, 298.15 K, ±0.02 eV)

radical: anion, electron affinity (eV)
CC(C)([NH])CCc1ccccc1: CC(C)([NH-])CCc1ccccc1, 1.092
COc1nc2ccc([S])cc2[nH]1: COc1nc2ccc([S-])cc2[nH]1, 2.187
COC1=Nc2ccc(S)cc2[N]1: COc1nc2ccc(S)cc2[n-]1, 2.998
[NH]C(=O)Oc1cnsc1: [NH-]C(=O)Oc1cnsc1, 3.491
N#CC1=NC=C[N]1: N#Cc1ncc[n-]1, 3.521